Bond lengths and angles, calculated (isolated molecules, atoms numbered as in the SMILES, hydrogens last):

CS(=O)(=O)[C@@H]1CCC=C1C#N

bond	length (Å)
C1-S2	1.764
S2=O3	1.435
S2=O4	1.434
S2-C5	1.802
C5-C6	1.542
C6-C7	1.538
C7-C8	1.497
C8=C9	1.340
C9-C10	1.425
C10#N11	1.159
C9-C5	1.507

angle	value (degrees)
C1-S2-O3	108.6
C1-S2-O4	108.0
C1-S2-C5	105.3
O3-S2-O4	119.9
O3-S2-C5	107.6
O4-S2-C5	106.5
S2-C5-C6	107.6
S2-C5-C9	112.7
C6-C5-C9	102.7
C5-C6-C7	105.3
C6-C7-C8	103.3
C7-C8-C9	111.7
C8-C9-C10	125.4
C8-C9-C5	111.7

OC(O)(O)Cc1ccco1

bond	length (Å)
O1-C2	1.395
C2-O3	1.383
C2-O4	1.401
C2-C5	1.529
C5-C6	1.483
C6:C7	1.354
C7:C8	1.434
C8:C9	1.352
C9:O10	1.365
O10:C6	1.371

angle	value (degrees)
O1-C2-O3	108.7
O1-C2-O4	105.5
O1-C2-C5	111.0
O3-C2-O4	112.3
O3-C2-C5	107.1
O4-C2-C5	112.2
C2-C5-C6	113.5
C5-C6-C7	133.9
C5-C6-O10	116.3
C7-C6-O10	109.8
C6-C7-C8	106.7
C7-C8-C9	106.2
C8-C9-O10	110.4
C9-O10-C6	107.0

NC[C@@H](C=O)Cc1ccc(F)cc1

bond	length (Å)
N1-C2	1.462
C2-C3	1.522
C3-C4	1.507
C4=O5	1.208
C3-C6	1.539
C6-C7	1.503
C7:C8	1.395
C8:C9	1.391
C9:C10	1.382
C10-F11	1.344
C10:C12	1.383
C12:C13	1.390
C13:C7	1.395

angle	value (degrees)
N1-C2-C3	110.8
C2-C3-C4	112.0
C2-C3-C6	113.7
C4-C3-C6	108.7
C3-C4-O5	124.9
C3-C6-C7	112.2
C6-C7-C8	120.6
C6-C7-C13	120.7
C8-C7-C13	118.6
C7-C8-C9	121.1
C8-C9-C10	118.5
C9-C10-F11	118.9
C9-C10-C12	122.2
F11-C10-C12	118.8

C#Cc1ccc(/C=N/C2CCCCC2)cn1

bond	length (Å)
C1#C2	1.206
C2-C3	1.435
C3:C4	1.401
C4:C5	1.381
C5:C6	1.395
C6-C7	1.467
C7=N8	1.271
N8-C9	1.451
C9-C10	1.525
C10-C11	1.525
C11-C12	1.525
C12-C13	1.525
C13-C14	1.525
C6:C15	1.393
C15:N16	1.332
N16:C3	1.340
C14-C9	1.526

angle	value (degrees)
C1-C2-C3	178.1
C2-C3-C4	119.7
C2-C3-N16	117.2
C4-C3-N16	123.1
C3-C4-C5	118.9
C4-C5-C6	118.7
C5-C6-C7	122.3
C5-C6-C15	117.9
C7-C6-C15	119.8
C6-C7-N8	122.1
C7-N8-C9	117.5
N8-C9-C10	109.4
N8-C9-C14	109.1
C10-C9-C14	110.5

CC(=O)OC[C@@H]1CO1

bond	length (Å)
C1-C2	1.498
C2=O3	1.205
C2-O4	1.347
O4-C5	1.435
C5-C6	1.495
C6-C7	1.461
C7-O8	1.428
O8-C6	1.429

angle	value (degrees)
C1-C2-O3	125.7
C1-C2-O4	110.9
O3-C2-O4	123.4
C2-O4-C5	115.2
O4-C5-C6	111.5
C5-C6-C7	119.7
C5-C6-O8	115.7
C7-C6-O8	59.2
C6-C7-O8	59.3
C7-O8-C6	61.5

Cl[C@H]1CC[C@H](CSc2nn[nH]c2Cn2nnc3c2CCC3)CC1

bond	length (Å)
Cl1-C2	1.796
C2-C3	1.516
C3-C4	1.527
C4-C5	1.530
C5-C6	1.524
C6-S7	1.817
S7-C8	1.746
C8:N9	1.366
N9:N10	1.303
N10:N11	1.338
N11:C12	1.350
C12-C13	1.487
C13-N14	1.451
N14:N15	1.358
N15:N16	1.311
N16:C17	1.353
C17:C18	1.364
C18-C19	1.489
C19-C20	1.561
C20-C21	1.559
C5-C22	1.526
C22-C23	1.526
C23-C2	1.516
C12:C8	1.374
C18:N14	1.344
C21-C17	1.494

angle	value (degrees)
Cl1-C2-C3	110.0
Cl1-C2-C23	109.6
C3-C2-C23	111.4
C2-C3-C4	110.1
C3-C4-C5	111.9
C4-C5-C6	109.2
C4-C5-C22	109.9
C6-C5-C22	113.0
C5-C6-S7	115.8
C6-S7-C8	100.1
S7-C8-N9	123.8
S7-C8-C12	127.7
N9-C8-C12	108.5
C8-N9-N10	108.8